Geometry and vibrations of O=C(NOC(F)(F)F)Nc1ccc(F)cc1, C8H6F4N2O2, computed (isolated molecules, Å, at the energy minimum):

22
O=C(NOC(F)(F)F)Nc1ccc(F)cc1 C8H6F4N2O2
O 2.5363 0.3575 -0.1004
F -1.9086 0.0904 4.6451
H 2.6846 -0.3355 -2.3960
H -0.3557 -0.3424 -1.1176
C -1.5739 -0.2490 1.0730
C -0.2049 -0.0309 0.9164
O 0.8127 -0.7294 -2.8916
C -2.1574 -0.2095 2.3300
F -0.6029 -0.7642 -4.5047
H -3.2155 -0.3749 2.4647
C 0.2594 0.0230 -3.8920
C 1.5774 0.0991 -0.7919
F 1.1618 0.4448 -4.7598
N 1.7732 0.0586 -2.1990
C -1.3520 0.0509 3.4233
H -2.1892 -0.4490 0.2056
N 0.3002 -0.0953 -0.3976
H 1.6452 0.4021 1.9126
C 0.0047 0.2708 3.2933
F -0.3845 1.0807 -3.4165
H 0.5998 0.4709 4.1715
C 0.5893 0.2313 2.0315

Vibrational wavenumbers, cm⁻¹: 22, 29, 52, 57, 102, 135, 176, 199, 278, 316, 374, 382, 421, 423, 431, 467, 518, 532, 534, 593, 625, 637, 661, 704, 715, 726, 806, 819, 834, 856, 881, 910, 946, 982, 1021, 1033, 1100, 1123, 1180, 1244, 1254, 1259, 1277, 1289, 1304, 1323, 1348, 1445, 1450, 1554, 1595, 1657, 1668, 1792, 3180, 3216, 3221, 3257, 3554, 3641
Zero-point energy: 91.7 kcal/mol
Entropy at 298.15 K (vibrations below 60 cm^-1 counted as 60): 495.7 J/(mol K)
Rotational constants (GHz): 1.342, 0.214, 0.191